**Computed proton affinities (gas phase, 298.15 K, ±0.02 eV)**

**CC(C)(C)CNC(=O)C(N)C(C)(C)C**

| ion formed | atom | proton affinity (eV) |
| --- | --- | --- |
| CC(C)(C)CNC(=O)C([NH3+])C(C)(C)C | N | 9.903 |
| CC(C)(C)CNC(=[OH+])C(N)C(C)(C)C | O | 9.858 |

**CC(C)(C)CNC(=O)C(N)C=O**

| ion formed | atom | proton affinity (eV) |
| --- | --- | --- |
| CC(C)(C)CNC(=O)C([NH3+])C=O | N | 9.461 |
| CC(C)(C)CNC(=[OH+])C(N)C=O | O | 9.429 |

**CC(C)(C)CNC(=O)C(N)O**

| ion formed | atom | proton affinity (eV) |
| --- | --- | --- |
| CC(C)(C)CNC(=[OH+])C(N)O | O | 9.508 |
| CC(C)(C)CNC(=O)C([NH3+])O | N | 9.368 |

**CC(C)(C)CNC(=O)C(N)S(C)(=O)=O**

| ion formed | atom | proton affinity (eV) |
| --- | --- | --- |
| CC(C)(C)CNC(=[OH+])C(N)S(C)(=O)=O | O | 9.426 |
| CC(C)(C)CNC(=O)C([NH3+])S(C)(=O)=O | N | 9.276 |

**CC(C)(C)CNC(=O)C(N)[N+](=O)[O-]**

| ion formed | atom | proton affinity (eV) |
| --- | --- | --- |
| CC(C)(C)CNC(=[OH+])C(N)[N+](=O)[O-] | O | 9.166 |
| CC(C)(C)CNC(=O)C([NH3+])[N+](=O)[O-] | N | 9.045 |

**CC(C)(C)CNC(=O)CN**

| ion formed | atom | proton affinity (eV) |
| --- | --- | --- |
| CC(C)(C)CNC(=[OH+])CN | O | 9.692 |
| CC(C)(C)CNC(=O)C[NH3+] | N | 9.657 |